Conformers, computed (gas phase, atoms numbered as in the SMILES, hydrogens last, machine-learned potential, ±0.1 kcal/mol)

**c1cc(CSc2cnncn2)cnn1**

conformer,shape,relative energy (kcal/mol)
1,C2-C3-C4-S5 113°; C3-C4-S5-C6 -76°; C4-S5-C6-C7 173°,0.00
2,C2-C3-C4-S5 -58°; C3-C4-S5-C6 -72°; C4-S5-C6-C7 173°,0.00
3,C2-C3-C4-S5 58°; C3-C4-S5-C6 74°; C4-S5-C6-C7 -177°,0.01
4,C2-C3-C4-S5 -110°; C3-C4-S5-C6 79°; C4-S5-C6-C7 -175°,0.01
5,C2-C3-C4-S5 -87°; C3-C4-S5-C6 -180°; C4-S5-C6-C7 180°,0.93

**c1cc(CSc2nc3c(o2)CCOC3)ccn1**

conformer,shape,relative energy (kcal/mol)
1,C2-C3-C4-S5 71°; C3-C4-S5-C6 77°; C4-S5-C6-N7 12°,0.00
2,C2-C3-C4-S5 -114°; C3-C4-S5-C6 75°; C4-S5-C6-N7 15°,0.01
3,C2-C3-C4-S5 105°; C3-C4-S5-C6 -80°; C4-S5-C6-N7 -11°,0.04
4,C2-C3-C4-S5 -68°; C3-C4-S5-C6 -75°; C4-S5-C6-N7 -12°,0.10
5,C2-C3-C4-S5 -74°; C3-C4-S5-C6 -80°; C4-S5-C6-N7 -11°,0.11

**c1cc(CSc2nccc3[nH]nnc23)ccn1**

conformer,shape,relative energy (kcal/mol)
1,C2-C3-C4-S5 119°; C3-C4-S5-C6 -75°; C4-S5-C6-N7 -8°,0.00
2,C2-C3-C4-S5 114°; C3-C4-S5-C6 -77°; C4-S5-C6-N7 -7°,0.02
3,C2-C3-C4-S5 108°; C3-C4-S5-C6 -82°; C4-S5-C6-N7 -7°,0.09
4,C2-C3-C4-S5 89°; C3-C4-S5-C6 180°; C4-S5-C6-N7 0°,0.71
5,C2-C3-C4-S5 131°; C3-C4-S5-C6 -61°; C4-S5-C6-N7 152°,1.32

**c1cc(Cc2cnc3csnc3c2)c[nH]1**

conformer,shape,relative energy (kcal/mol)
1,C2-C3-C4-C5 -57°; C3-C4-C5-C6 -60°,0.00
2,C2-C3-C4-C5 61°; C3-C4-C5-C6 -110°,1.09